Calculated electron affinities of radicals (gas phase, 298.15 K, from a machine-learned potential, ±2 kJ/mol):

| radical | anion | electron affinity (kJ/mol) |
| --- | --- | --- |
| FC(F)(F)C1=CN=N[N]1 | FC(F)(F)c1cnn[n-]1 | 444 |